Heats of reaction, computed (gas phase, 298.15 K, from a machine-learned potential, ±3 kJ/mol):

| reaction | type | reaction enthalpy (kJ/mol) | ΔG (kJ/mol) |
| --- | --- | --- | --- |
| c1nnnc2c1SCC2 + OO → O=S1CCc2nnncc21 + O | oxidation of the sulfur atom with hydrogen peroxide | -183.6 | -178.9 |
| c1nnnc2c1SCC2 + O[N+](=O)[O-] → O=[N+]([O-])c1nnnc2c1SCC2 + O | nitration of the aromatic ring with nitric acid | -105.8 | -99.6 |
| c1nnnc2c1SCC2 + ClCl → ClC1Cc2nnncc2S1 + Cl | chlorination of a saturated carbon | -115.0 | -112.6 |
| c1nnnc2c1SCC2 + ClCl → Clc1nnnc2c1SCC2 + Cl | chlorination of the aromatic ring | -123.8 | -121.7 |
| c1nnnc2cocc12 + ClCl → Clc1nnnc2cocc12 + Cl | chlorination of the aromatic ring | -128.7 | -126.7 |
| c1nnnc2cocc12 + ClCl → Clc1occ2nnncc12 + Cl | chlorination of the aromatic ring | -106.8 | -105.3 |
| c1nnnc2cocc12 + O[N+](=O)[O-] → O=[N+]([O-])c1occ2nnncc12 + O | nitration of the aromatic ring with nitric acid | -94.6 | -89.3 |
| c1nnnc2cocc12 + O[N+](=O)[O-] → O=[N+]([O-])c1nnnc2cocc12 + O | nitration of the aromatic ring with nitric acid | -105.5 | -100.0 |
| c1nnnc2onnc12 + O[N+](=O)[O-] → O=[N+]([O-])c1nnnc2onnc12 + O | nitration of the aromatic ring with nitric acid | -72.6 | -68.1 |
| c1nnnc2onnc12 + ClCl → Clc1nnnc2onnc12 + Cl | chlorination of the aromatic ring | -114.5 | -112.5 |
| c1noc2c1CNCC2 + ClCl → ClC1NCCc2oncc21 + Cl | chlorination of a saturated carbon | -147.5 | -145.3 |
| c1noc2c1CNCC2 + ClCl → ClC1CNCc2cnoc21 + Cl | chlorination of a saturated carbon | -121.0 | -118.8 |
| c1noc2c1CNCC2 + ClCl → Clc1noc2c1CNCC2 + Cl | chlorination of the aromatic ring | -114.3 | -112.6 |
| c1noc2c1CNCC2 + O[N+](=O)[O-] → O=[N+]([O-])c1noc2c1CNCC2 + O | nitration of the aromatic ring with nitric acid | -98.1 | -92.8 |
| c1nsc2c1CCNC2 + ClCl → Clc1nsc2c1CCNC2 + Cl | chlorination of the aromatic ring | -127.0 | -125.0 |
| c1nsc2c1CCNC2 + O[N+](=O)[O-] → O=[N+]([O-])c1nsc2c1CCNC2 + O | nitration of the aromatic ring with nitric acid | -111.9 | -105.9 |
| c1nsc2c1CCNC2 + ClCl → ClC1NCCc2cnsc21 + Cl | chlorination of a saturated carbon | -143.2 | -140.9 |
| c1nsc2c1CCNC2 + ClCl → ClC1Cc2cnsc2CN1 + Cl | chlorination of a saturated carbon | -147.0 | -144.5 |
| c1nsc2c1CNCN2 + ClCl → Clc1nsc2c1CNCN2 + Cl | chlorination of the aromatic ring | -128.7 | -126.8 |
| c1nsc2c1CNCN2 + ClCl → ClC1NCc2cnsc2N1 + Cl | chlorination of a saturated carbon | -147.7 | -145.9 |
| c1nsc2c1CNCN2 + O[N+](=O)[O-] → O=[N+]([O-])c1nsc2c1CNCN2 + O | nitration of the aromatic ring with nitric acid | -117.7 | -111.8 |
| c1nsc2c1CNCN2 + ClCl → ClC1NCNc2sncc21 + Cl | chlorination of a saturated carbon | -138.5 | -136.5 |
| c1nsc2c1CNCS2 + OO → O=S1CNCc2cnsc21 + O | oxidation of the sulfur atom with hydrogen peroxide | -197.5 | -192.0 |
| c1nsc2c1CNCS2 + ClCl → Clc1nsc2c1CNCS2 + Cl | chlorination of the aromatic ring | -127.0 | -124.9 |
| c1nsc2c1CNCS2 + ClCl → ClC1NCSc2sncc21 + Cl | chlorination of a saturated carbon | -133.8 | -131.0 |
| c1nsc2c1CNCS2 + O[N+](=O)[O-] → O=[N+]([O-])c1nsc2c1CNCS2 + O | nitration of the aromatic ring with nitric acid | -112.4 | -105.9 |
| c1nsc2c1NCC2 + O[N+](=O)[O-] → O=[N+]([O-])c1nsc2c1NCC2 + O | nitration of the aromatic ring with nitric acid | -120.6 | -114.9 |
| c1nsc2c1NCC2 + ClCl → ClC1Cc2sncc2N1 + Cl | chlorination of a saturated carbon | -141.1 | -138.9 |
| c1nsc2c1NCC2 + ClCl → Clc1nsc2c1NCC2 + Cl | chlorination of the aromatic ring | -123.6 | -121.8 |
| c1nsc2c1NCC2 + ClCl → ClC1CNc2cnsc21 + Cl | chlorination of a saturated carbon | -121.4 | -119.4 |
| c1nsc2c1OCC2 + ClCl → ClC1COc2cnsc21 + Cl | chlorination of a saturated carbon | -119.9 | -117.7 |
| c1nsc2c1OCC2 + ClCl → ClC1Cc2sncc2O1 + Cl | chlorination of a saturated carbon | -132.2 | -129.5 |
| c1occ2c1CCCC2 + ClCl → Clc1occ2c1CCCC2 + Cl | chlorination of the aromatic ring | -117.0 | -117.2 |
| c1occ2c1CCCC2 + ClCl → ClC1CCCc2cocc21 + Cl | chlorination of a saturated carbon | -128.3 | -127.7 |
| c1occ2c1CCCC2 + ClCl → ClC1CCc2cocc2C1 + Cl | chlorination of a saturated carbon | -132.2 | -131.7 |
| c1occ2c1CCCC2 + O[N+](=O)[O-] → O=[N+]([O-])c1occ2c1CCCC2 + O | nitration of the aromatic ring with nitric acid | -118.9 | -115.0 |
| c1occ2c1CCCN2 + ClCl → Clc1occ2c1CCCN2 + Cl | chlorination of the aromatic ring | -117.7 | -116.1 |
| c1occ2c1CCCN2 + O[N+](=O)[O-] → O=[N+]([O-])c1occ2c1NCCC2 + O | nitration of the aromatic ring with nitric acid | -142.4 | -136.5 |
| c1occ2c1CCCN2 + ClCl → ClC1CCNc2cocc21 + Cl | chlorination of a saturated carbon | -125.5 | -123.5 |
| c1occ2c1CCCN2 + O[N+](=O)[O-] → O=[N+]([O-])c1occ2c1CCCN2 + O | nitration of the aromatic ring with nitric acid | -120.1 | -114.7 |
| c1occ2c1CCCO2 + O[N+](=O)[O-] → O=[N+]([O-])c1occ2c1CCCO2 + O | nitration of the aromatic ring with nitric acid | -118.0 | -112.4 |
| c1occ2c1CCCO2 + ClCl → ClC1CCc2cocc2O1 + Cl | chlorination of a saturated carbon | -138.1 | -135.2 |
| c1occ2c1CCCO2 + ClCl → ClC1CCOc2cocc21 + Cl | chlorination of a saturated carbon | -126.4 | -124.0 |
| c1occ2c1CCCO2 + O[N+](=O)[O-] → O=[N+]([O-])c1occ2c1OCCC2 + O | nitration of the aromatic ring with nitric acid | -110.2 | -105.0 |